**Conformers (computed, gas phase, atoms numbered as in the SMILES, hydrogens last, machine-learned potential, ±0.1 kcal/mol)**

**C[C@H]1CCCC[C@@H]1[C@@H](O)c1csc2c1NCNCCC2**

conformer,shape,ΔE (kcal/mol)
1,C6-C7-C8-O9 -64°; C7-C8-O9-H35 177°; C7-C8-C10-C11 -99°; C1 on C2 equatorial; C8 on C7 equatorial,0.00
2,C6-C7-C8-O9 54°; C7-C8-O9-H35 174°; C7-C8-C10-C11 117°; C1 on C2 equatorial; C8 on C7 equatorial; hydrogen bond N15-H···O9 2.25 Å,0.69
3,C6-C7-C8-O9 -63°; C7-C8-O9-H35 -55°; C7-C8-C10-C11 -103°; C1 on C2 equatorial; C8 on C7 equatorial,1.19
4,C6-C7-C8-O9 -68°; C7-C8-O9-H35 -59°; C7-C8-C10-C11 82°; C1 on C2 equatorial; C8 on C7 equatorial; hydrogen bond N15-H···O9 2.00 Å,1.41
5,C6-C7-C8-O9 164°; C7-C8-O9-H35 177°; C7-C8-C10-C11 -86°; C1 on C2 equatorial; C8 on C7 equatorial,1.51

**CN[C@]12CCCC[C@H]1O[C@H](OCC#N)N2**

conformer,shape,ΔE (kcal/mol)
1,C1-N2-C3-C4 -175°; O9-C10-O11-C12 63°; C10-O11-C12-C13 68°; N2 on C3 axial; N15 on C3 equatorial; O9 on C8 axial,0.00
2,C1-N2-C3-C4 -65°; O9-C10-O11-C12 -63°; C10-O11-C12-C13 -173°; N2 on C3 equatorial; N15 on C3 axial; O9 on C8 equatorial,2.08
3,C1-N2-C3-C4 -60°; O9-C10-O11-C12 -49°; C10-O11-C12-C13 -72°,2.10
4,C1-N2-C3-C4 -64°; O9-C10-O11-C12 -64°; C10-O11-C12-C13 82°; N2 on C3 axial; N15 on C3 equatorial; O9 on C8 axial,2.93
5,C1-N2-C3-C4 74°; O9-C10-O11-C12 180°; C10-O11-C12-C13 -67°,4.19

**CN[C@]12CCCC[C@H]1O[C@@H](OCC#N)N2**

conformer,shape,ΔE (kcal/mol)
1,C1-N2-C3-C4 -178°; O9-C10-O11-C12 -179°; C10-O11-C12-C13 65°; N2 on C3 axial; N15 on C3 equatorial; O9 on C8 axial,0.00
2,C1-N2-C3-C4 -46°; O9-C10-O11-C12 -60°; C10-O11-C12-C13 -67°; N2 on C3 axial; N15 on C3 equatorial; O9 on C8 axial,0.10
3,C1-N2-C3-C4 -45°; O9-C10-O11-C12 -54°; C10-O11-C12-C13 90°; N2 on C3 axial; N15 on C3 equatorial; O9 on C8 axial,0.41
4,C1-N2-C3-C4 -46°; O9-C10-O11-C12 178°; C10-O11-C12-C13 -89°; N2 on C3 axial; N15 on C3 equatorial; O9 on C8 axial,0.76
5,C1-N2-C3-C4 -45°; O9-C10-O11-C12 -60°; C10-O11-C12-C13 -174°; N2 on C3 axial; N15 on C3 equatorial; O9 on C8 axial,1.26

**CN[C@]12CCCC[C@@H]1O[C@H](OCC#N)N2**

conformer,shape,ΔE (kcal/mol)
1,C1-N2-C3-C4 -67°; O9-C10-O11-C12 61°; C10-O11-C12-C13 67°; N2 on C3 axial; N15 on C3 equatorial; O9 on C8 equatorial,0.00
2,C1-N2-C3-C4 -70°; O9-C10-O11-C12 57°; C10-O11-C12-C13 -91°; N2 on C3 axial; N15 on C3 equatorial; O9 on C8 equatorial,0.39
3,C1-N2-C3-C4 -72°; O9-C10-O11-C12 51°; C10-O11-C12-C13 -91°; N2 on C3 axial; N15 on C3 equatorial; O9 on C8 equatorial,1.26
4,C1-N2-C3-C4 -67°; O9-C10-O11-C12 61°; C10-O11-C12-C13 174°; N2 on C3 axial; N15 on C3 equatorial; O9 on C8 equatorial,1.28
5,C1-N2-C3-C4 -64°; O9-C10-O11-C12 170°; C10-O11-C12-C13 87°; N2 on C3 axial; N15 on C3 equatorial; O9 on C8 equatorial,1.31